# Bond dissociation enthalpies, computed (isolated molecules, 298.15 K, from a machine-learned potential, ±3 kJ/mol)

## C=CC(CC)SC=CCC

{"bond": "C-C", "radicals_formed": "[CH]=C + CC[CH]SC=CCC", "bond_dissociation_enthalpy_kj_per_mol": 396.0}
{"bond": "C-C", "radicals_formed": "C=C[CH]SC=CCC + [CH2]C", "bond_dissociation_enthalpy_kj_per_mol": 299.1}
{"bond": "C-C", "radicals_formed": "[CH2]C(C=C)SC=CCC + [CH3]", "bond_dissociation_enthalpy_kj_per_mol": 375.2}
{"bond": "C-S", "radicals_formed": "C=C[CH]CC + CCC=C[S]", "bond_dissociation_enthalpy_kj_per_mol": 221.4}
{"bond": "C-S", "radicals_formed": "C=CC([S])CC + [CH]=CCC", "bond_dissociation_enthalpy_kj_per_mol": 365.6}
{"bond": "C-C", "radicals_formed": "[CH]=CSC(C=C)CC + [CH2]C", "bond_dissociation_enthalpy_kj_per_mol": 419.6}
{"bond": "C-C", "radicals_formed": "[CH2]C=CSC(C=C)CC + [CH3]", "bond_dissociation_enthalpy_kj_per_mol": 300.5}
{"bond": "C-H", "radicals_formed": "[CH]=CC(CC)SC=CCC + [H]", "bond_dissociation_enthalpy_kj_per_mol": 466.3}
{"bond": "C-H", "radicals_formed": "C=[C]C(CC)SC=CCC + [H]", "bond_dissociation_enthalpy_kj_per_mol": 457.5}
{"bond": "C-H", "radicals_formed": "C=C[C](CC)SC=CCC + [H]", "bond_dissociation_enthalpy_kj_per_mol": 339.6}
{"bond": "C-H", "radicals_formed": "C=CC([CH]C)SC=CCC + [H]", "bond_dissociation_enthalpy_kj_per_mol": 411.3}
{"bond": "C-H", "radicals_formed": "[CH2]CC(C=C)SC=CCC + [H]", "bond_dissociation_enthalpy_kj_per_mol": 424.4}
{"bond": "C-H", "radicals_formed": "C=CC(CC)S[C]=CCC + [H]", "bond_dissociation_enthalpy_kj_per_mol": 433.8}
{"bond": "C-H", "radicals_formed": "C=CC(CC)SC=[C]CC + [H]", "bond_dissociation_enthalpy_kj_per_mol": 450.8}
{"bond": "C-H", "radicals_formed": "C=CC(CC)SC=C[CH]C + [H]", "bond_dissociation_enthalpy_kj_per_mol": 345.8}
{"bond": "C-H", "radicals_formed": "[CH2]CC=CSC(C=C)CC + [H]", "bond_dissociation_enthalpy_kj_per_mol": 425.2}

## CC(C)C1CCC(Sc2ccc3nccc(N(C)C)c3c2)OC1

{"bond": "C-C", "radicals_formed": "[CH3] + C[CH]C1CCC(Sc2ccc3nccc(N(C)C)c3c2)OC1", "bond_dissociation_enthalpy_kj_per_mol": 364.4}
{"bond": "C-C", "radicals_formed": "C[CH]C + CN(C)c1ccnc2ccc(SC3CC[CH]CO3)cc12", "bond_dissociation_enthalpy_kj_per_mol": 363.7}
{"bond": "C-S", "radicals_formed": "CC(C)C1CC[CH]OC1 + CN(C)c1ccnc2ccc([S])cc12", "bond_dissociation_enthalpy_kj_per_mol": 273.5}
{"bond": "C-S", "radicals_formed": "CC(C)C1CCC([S])OC1 + CN(C)c1ccnc2cc[c]cc12", "bond_dissociation_enthalpy_kj_per_mol": 370.9}
{"bond": "C-N", "radicals_formed": "CC(C)C1CCC(Sc2ccc3ncc[c]c3c2)OC1 + C[N]C", "bond_dissociation_enthalpy_kj_per_mol": 398.1}
{"bond": "C-N", "radicals_formed": "C[N]c1ccnc2ccc(SC3CCC(C(C)C)CO3)cc12 + [CH3]", "bond_dissociation_enthalpy_kj_per_mol": 293.6}
{"bond": "C-H", "radicals_formed": "[CH2]C(C)C1CCC(Sc2ccc3nccc(N(C)C)c3c2)OC1 + [H]", "bond_dissociation_enthalpy_kj_per_mol": 425.8}
{"bond": "C-H", "radicals_formed": "C[C](C)C1CCC(Sc2ccc3nccc(N(C)C)c3c2)OC1 + [H]", "bond_dissociation_enthalpy_kj_per_mol": 403.5}
{"bond": "C-H", "radicals_formed": "CC(C)[C]1CCC(Sc2ccc3nccc(N(C)C)c3c2)OC1 + [H]", "bond_dissociation_enthalpy_kj_per_mol": 412.4}
{"bond": "C-H", "radicals_formed": "CC(C)C1[CH]CC(Sc2ccc3nccc(N(C)C)c3c2)OC1 + [H]", "bond_dissociation_enthalpy_kj_per_mol": 412.7}
{"bond": "C-H", "radicals_formed": "CC(C)C1C[CH]C(Sc2ccc3nccc(N(C)C)c3c2)OC1 + [H]", "bond_dissociation_enthalpy_kj_per_mol": 411.3}
{"bond": "C-H", "radicals_formed": "CC(C)C1CC[C](Sc2ccc3nccc(N(C)C)c3c2)OC1 + [H]", "bond_dissociation_enthalpy_kj_per_mol": 386.8}
{"bond": "C-H", "radicals_formed": "CC(C)C1CCC(Sc2[c]cc3nccc(N(C)C)c3c2)OC1 + [H]", "bond_dissociation_enthalpy_kj_per_mol": 474.6}
{"bond": "C-H", "radicals_formed": "CC(C)C1CCC(Sc2c[c]c3nccc(N(C)C)c3c2)OC1 + [H]", "bond_dissociation_enthalpy_kj_per_mol": 478.9}
{"bond": "C-H", "radicals_formed": "CC(C)C1CCC(Sc2ccc3n[c]cc(N(C)C)c3c2)OC1 + [H]", "bond_dissociation_enthalpy_kj_per_mol": 443.0}
{"bond": "C-H", "radicals_formed": "CC(C)C1CCC(Sc2ccc3nc[c]c(N(C)C)c3c2)OC1 + [H]", "bond_dissociation_enthalpy_kj_per_mol": 472.1}
{"bond": "C-H", "radicals_formed": "[CH2]N(C)c1ccnc2ccc(SC3CCC(C(C)C)CO3)cc12 + [H]", "bond_dissociation_enthalpy_kj_per_mol": 387.2}
{"bond": "C-H", "radicals_formed": "CC(C)C1CCC(Sc2[c]c3c(N(C)C)ccnc3cc2)OC1 + [H]", "bond_dissociation_enthalpy_kj_per_mol": 465.7}
{"bond": "C-H", "radicals_formed": "CC(C)C1[CH]OC(Sc2ccc3nccc(N(C)C)c3c2)CC1 + [H]", "bond_dissociation_enthalpy_kj_per_mol": 405.2}